## Vibrations of CN(C)c1ccc(C(N)=O)s1, C7H10N2OS (calculated, isolated molecules, harmonic)

Frequencies (harmonic, cm-1): 52, 66, 88, 130, 184, 192, 198, 263, 302, 326, 357, 417, 425, 472, 488, 533, 582, 603, 663, 712, 748, 761, 775, 881, 946, 1045, 1085, 1096, 1127, 1140, 1164, 1174, 1236, 1290, 1353, 1395, 1398, 1450, 1465, 1495, 1501, 1504, 1518, 1544, 1585, 1629, 1735, 2989, 2994, 3094, 3095, 3136, 3142, 3202, 3239, 3598, 3728
Zero-point energy: 438.5 kJ/mol
Entropy at 298.15 K (vibrations below 60 cm^-1 counted as 60): 445.0 J/(mol K)
Rotational constants (GHz): 2.573, 0.558, 0.463